# Calculated conformers (isolated molecules, atoms numbered as in the SMILES, hydrogens last, ±0.004 eV)

## CC(=O)c1csnc1Cc1sccc1C(F)(F)F

{"conformer": "1", "shape": "C1-C2-C4-C5 5°; N7-C8-C9-C10 -108°; C8-C9-C10-S11 24°; C13-C14-C15-F16 130°", "delta_e_ev": 0.000}
{"conformer": "2", "shape": "C1-C2-C4-C5 -3°; N7-C8-C9-C10 3°; C8-C9-C10-S11 -89°; C13-C14-C15-F16 11°", "delta_e_ev": 0.006}
{"conformer": "3", "shape": "C1-C2-C4-C5 -12°; N7-C8-C9-C10 39°; C8-C9-C10-S11 -116°; C13-C14-C15-F16 -31°", "delta_e_ev": 0.028}

## OCCC1=C[C@@H]([C@@H]2CO2)C1

{"conformer": "1", "shape": "H11-O1-C2-C3 73°; O1-C2-C3-C4 -54°; C2-C3-C4-C5 -77°; C5-C6-C7-C8 132°; hydrogen bond O1-H···O9 2.16 Å", "delta_e_ev": 0.000}
{"conformer": "2", "shape": "H11-O1-C2-C3 51°; O1-C2-C3-C4 -64°; C2-C3-C4-C5 102°; C5-C6-C7-C8 -106°", "delta_e_ev": 0.020}
{"conformer": "3", "shape": "H11-O1-C2-C3 49°; O1-C2-C3-C4 -64°; C2-C3-C4-C5 102°; C5-C6-C7-C8 21°", "delta_e_ev": 0.029}
{"conformer": "4", "shape": "H11-O1-C2-C3 48°; O1-C2-C3-C4 -63°; C2-C3-C4-C5 102°; C5-C6-C7-C8 138°", "delta_e_ev": 0.033}
{"conformer": "5", "shape": "H11-O1-C2-C3 -179°; O1-C2-C3-C4 67°; C2-C3-C4-C5 120°; C5-C6-C7-C8 -105°", "delta_e_ev": 0.082}

## OCCC1=C[C@@H]([C@H]2CO2)C1

{"conformer": "1", "shape": "H11-O1-C2-C3 -64°; O1-C2-C3-C4 58°; C2-C3-C4-C5 -104°; C5-C6-C7-C8 -26°; hydrogen bond O1-H···O9 2.14 Å", "delta_e_ev": 0.000}
{"conformer": "2", "shape": "H11-O1-C2-C3 70°; O1-C2-C3-C4 -55°; C2-C3-C4-C5 -69°; C5-C6-C7-C8 -25°; hydrogen bond O1-H···O9 2.15 Å", "delta_e_ev": 0.062}
{"conformer": "3", "shape": "H11-O1-C2-C3 -45°; O1-C2-C3-C4 63°; C2-C3-C4-C5 -108°; C5-C6-C7-C8 -156°", "delta_e_ev": 0.094}
{"conformer": "4", "shape": "H11-O1-C2-C3 47°; O1-C2-C3-C4 -63°; C2-C3-C4-C5 108°; C5-C6-C7-C8 -155°", "delta_e_ev": 0.095}
{"conformer": "5", "shape": "H11-O1-C2-C3 47°; O1-C2-C3-C4 -63°; C2-C3-C4-C5 103°; C5-C6-C7-C8 -27°", "delta_e_ev": 0.104}

## Cc1ncccc1C(C)C

{"conformer": "1", "shape": "C6-C7-C8-C9 62°", "delta_e_ev": 0.000}
{"conformer": "2", "shape": "C6-C7-C8-C9 127°", "delta_e_ev": 0.086}

## CC#CC[C@@H](OC(C)=O)c1ccncc1

{"conformer": "1", "shape": "C3-C4-C5-O6 179°; C4-C5-O6-C7 -161°; C5-O6-C7-C8 -177°; C4-C5-C10-C11 -71°", "delta_e_ev": 0.000}
{"conformer": "2", "shape": "C3-C4-C5-O6 180°; C4-C5-O6-C7 -83°; C5-O6-C7-C8 -179°; C4-C5-C10-C11 -80°", "delta_e_ev": 0.005}
{"conformer": "3", "shape": "C3-C4-C5-O6 -58°; C4-C5-O6-C7 -78°; C5-O6-C7-C8 179°; C4-C5-C10-C11 87°", "delta_e_ev": 0.009}
{"conformer": "4", "shape": "C3-C4-C5-O6 64°; C4-C5-O6-C7 -159°; C5-O6-C7-C8 -179°; C4-C5-C10-C11 102°", "delta_e_ev": 0.013}
{"conformer": "5", "shape": "C3-C4-C5-O6 -63°; C4-C5-O6-C7 -79°; C5-O6-C7-C8 179°; C4-C5-C10-C11 25°", "delta_e_ev": 0.061}

## CN(/C=C\C(C)(C)C)CC=O

{"conformer": "1", "shape": "C1-N2-C3-C4 86°; C3-C4-C5-C6 138°; C1-N2-C9-C10 -167°; N2-C9-C10-O11 -153°", "delta_e_ev": 0.000}
{"conformer": "2", "shape": "C1-N2-C3-C4 84°; C3-C4-C5-C6 19°; C1-N2-C9-C10 -72°; N2-C9-C10-O11 145°", "delta_e_ev": 0.018}
{"conformer": "3", "shape": "C1-N2-C3-C4 154°; C3-C4-C5-C6 107°; C1-N2-C9-C10 -73°; N2-C9-C10-O11 1°", "delta_e_ev": 0.025}
{"conformer": "4", "shape": "C1-N2-C3-C4 -81°; C3-C4-C5-C6 104°; C1-N2-C9-C10 -67°; N2-C9-C10-O11 -1°", "delta_e_ev": 0.043}